Enthalpies of isomers (calculated, isolated molecules, 298.15 K)

C6H11F2NS (±0.8 kJ/mol):

isomer	enthalpy above the lowest of these (kJ/mol)
CS[C@]1(C(F)F)CC[C@H]1N	4
CS[C@]1(C(F)F)CC[C@@H]1N	0

C6H11NO2 (±1.7 kJ/mol):

isomer	enthalpy above the lowest of these (kJ/mol)
C1CO[C@H]2NCO[C@H]2C1	120
NC(=O)[C@H]1CCCOC1	15
O=C(O)[C@H]1CCCNC1	0
C1C[C@H]2OCNC[C@H]2O1	123

C8H10F2O3 (±1 kJ/mol):

isomer	enthalpy above the lowest of these (kJ/mol)
CC(=O)C/C(O)=C\C(=O)CC(F)F	20
CC(=O)C/C(O)=C/C(=O)CC(F)F	0